**Calculated bond lengths and angles (isolated molecules, atoms numbered as in the SMILES, hydrogens last)**

CC(=O)N[C@@H]1[C@@H](O)CC[C@H](O)O[C@H]1O

bond	length (Å)
C1-C2	1.505
C2=O3	1.226
C2-N4	1.354
N4-C5	1.453
C5-C6	1.528
C6-O7	1.423
C6-C8	1.524
C8-C9	1.526
C9-C10	1.521
C10-O11	1.403
C10-O12	1.404
O12-C13	1.424
C13-O14	1.377
C13-C5	1.534
C1-H15	1.087
C1-H16	1.088
C1-H17	1.087
N4-H18	1.005
C5-H19	1.096
C6-H20	1.095
O7-H21	0.961
C8-H22	1.094
C8-H23	1.090
C9-H24	1.089
C9-H25	1.092
C10-H26	1.092
O11-H27	0.961
C13-H28	1.092
O14-H29	0.970

angle	value (degrees)
C1-C2-O3	121.6
C1-C2-N4	116.3
O3-C2-N4	122.1
C2-N4-C5	121.2
N4-C5-C6	107.8
N4-C5-C13	112.9
C6-C5-C13	111.9
C5-C6-O7	109.9
C5-C6-C8	115.3
O7-C6-C8	110.9
C6-C8-C9	113.9
C8-C9-C10	113.1
C9-C10-O11	106.8
C9-C10-O12	113.7

Nc1ccncc1Cl

bond	length (Å)
N1-C2	1.371
C2:C3	1.398
C3:C4	1.383
C4:N5	1.338
N5:C6	1.332
C6:C7	1.386
C7-Cl8	1.731
C7:C2	1.397
N1-H9	1.004
N1-H10	1.005
C3-H11	1.081
C4-H12	1.082
C6-H13	1.082

angle	value (degrees)
N1-C2-C3	122.2
N1-C2-C7	121.9
C3-C2-C7	115.8
C2-C3-C4	119.6
C3-C4-N5	124.4
C4-N5-C6	116.3
N5-C6-C7	123.5
C6-C7-Cl8	119.9
C6-C7-C2	120.4
Cl8-C7-C2	119.6

Cc1ccnnc1Cc1ncncn1

bond	length (Å)
C1-C2	1.497
C2:C3	1.378
C3:C4	1.392
C4:N5	1.327
N5:N6	1.332
N6:C7	1.332
C7-C8	1.503
C8-C9	1.504
C9:N10	1.336
N10:C11	1.330
C11:N12	1.332
N12:C13	1.330
C13:N14	1.331
C7:C2	1.406
N14:C9	1.336
C1-H15	1.091
C1-H16	1.088
C1-H17	1.089
C3-H18	1.081
C4-H19	1.081
C8-H20	1.087
C8-H21	1.092
C11-H22	1.082
C13-H23	1.082

angle	value (degrees)
C1-C2-C3	122.3
C1-C2-C7	122.2
C3-C2-C7	115.5
C2-C3-C4	118.3
C3-C4-N5	123.6
C4-N5-N6	118.6
N5-N6-C7	120.5
N6-C7-C8	113.9
N6-C7-C2	123.4
C8-C7-C2	122.7
C7-C8-C9	113.0
C8-C9-N10	117.1
C8-C9-N14	118.3
N10-C9-N14	124.6

C=CO[C@H](C)/C=C\CO

bond	length (Å)
C1=C2	1.335
C2-O3	1.353
O3-C4	1.433
C4-C5	1.515
C4-C6	1.499
C6=C7	1.335
C7-C8	1.495
C8-O9	1.423
C1-H10	1.077
C1-H11	1.078
C2-H12	1.081
C4-H13	1.090
C5-H14	1.088
C5-H15	1.088
C5-H16	1.089
C6-H17	1.085
C7-H18	1.084
C8-H19	1.089
C8-H20	1.092
O9-H21	0.960

angle	value (degrees)
C1-C2-O3	128.9
C2-O3-C4	117.6
O3-C4-C5	105.8
O3-C4-C6	109.0
C5-C4-C6	111.3
C4-C6-C7	127.9
C6-C7-C8	126.9
C7-C8-O9	110.9

C[C@H](CS)[C@H]1CC[C@H](S(=O)(=O)[C@H]2CCC[C@@H]2OC(F)(F)F)C1

bond	length (Å)
C1-C2	1.524
C2-C3	1.529
C3-S4	1.817
C2-C5	1.524
C5-C6	1.529
C6-C7	1.525
C7-C8	1.537
C8-S9	1.775
S9=O10	1.439
S9=O11	1.437
S9-C12	1.785
C12-C13	1.545
C13-C14	1.532
C14-C15	1.525
C15-C16	1.523
C16-O17	1.443
O17-C18	1.337
C18-F19	1.336
C18-F20	1.341
C18-F21	1.321
C8-C22	1.543
C22-C5	1.542
C16-C12	1.534
C1-H23	1.091
C1-H24	1.091
C1-H25	1.089
C2-H26	1.098
C3-H27	1.089
C3-H28	1.089
S4-H29	1.337
C5-H30	1.093
C6-H31	1.089
C6-H32	1.095
C7-H33	1.087
C7-H34	1.091
C8-H35	1.089
C12-H36	1.089
C13-H37	1.089
C13-H38	1.088
C14-H39	1.091
C14-H40	1.087
C15-H41	1.092
C15-H42	1.087
C16-H43	1.091
C22-H44	1.091
C22-H45	1.089

angle	value (degrees)
C1-C2-C3	111.4
C1-C2-C5	111.3
C3-C2-C5	112.8
C2-C3-S4	116.0
C2-C5-C6	115.2
C2-C5-C22	113.0
C6-C5-C22	103.9
C5-C6-C7	103.3
C6-C7-C8	102.5
C7-C8-S9	109.7
C7-C8-C22	106.3
S9-C8-C22	113.7
C8-S9-O10	108.2
C8-S9-O11	108.9